Computed conformers (gas phase, atoms numbered as in the SMILES, hydrogens last, ±0.004 eV)

**FC(F)(F)O[C@@H]1CO[C@@H]2CSCS[C@@H]21**

conformer  shape                                                                      energy above the lowest (eV)
1          F1-C2-O5-C6 57°; C2-O5-C6-C7 -102°                                         0.000
2          F1-C2-O5-C6 -55°; C2-O5-C6-C7 -155°; O8 on C9 axial; C6 on C14 equatorial  0.008
3          F1-C2-O5-C6 176°; C2-O5-C6-C7 -87°; O8 on C9 axial; C6 on C14 equatorial   0.043
4          F1-C2-O5-C6 58°; C2-O5-C6-C7 -100°                                         0.059
5          F1-C2-O5-C6 -62°; C2-O5-C6-C7 -101°                                        0.073

**FC(F)(F)O[C@@H]1CO[C@H]2CSCS[C@@H]21**

conformer  shape                                                                          energy above the lowest (eV)
1          F1-C2-O5-C6 55°; C2-O5-C6-C7 -96°; O8 on C9 equatorial; C6 on C14 equatorial   0.000
2          F1-C2-O5-C6 -63°; C2-O5-C6-C7 -105°                                            0.227
3          F1-C2-O5-C6 -76°; C2-O5-C6-C7 29°; O8 on C9 equatorial; C6 on C14 equatorial   0.231
4          F1-C2-O5-C6 -166°; C2-O5-C6-C7 56°; O8 on C9 equatorial; C6 on C14 equatorial  0.282

**O=CCOC(=S)CCF**

conformer  shape                                                                                   energy above the lowest (eV)
1          O1-C2-C3-O4 -178°; C2-C3-O4-C5 71°; C3-O4-C5-S6 2°; O4-C5-C7-C8 112°; C5-C7-C8-F9 -61°  0.000
2          O1-C2-C3-O4 3°; C2-C3-O4-C5 76°; C3-O4-C5-S6 7°; O4-C5-C7-C8 80°; C5-C7-C8-F9 -179°     0.013
3          O1-C2-C3-O4 5°; C2-C3-O4-C5 77°; C3-O4-C5-S6 3°; O4-C5-C7-C8 -136°; C5-C7-C8-F9 67°     0.019
4          O1-C2-C3-O4 5°; C2-C3-O4-C5 79°; C3-O4-C5-S6 7°; O4-C5-C7-C8 76°; C5-C7-C8-F9 70°       0.062
5          O1-C2-C3-O4 0°; C2-C3-O4-C5 179°; C3-O4-C5-S6 2°; O4-C5-C7-C8 51°; C5-C7-C8-F9 62°      0.073

**CC(=O)CC(=O)/C=C/CF**

conformer  shape                                                                  energy above the lowest (eV)
1          C1-C2-C4-C5 78°; C2-C4-C5-O6 -96°; C4-C5-C7-C8 -7°; C7-C8-C9-F10 -1°   0.000
2          C1-C2-C4-C5 -80°; C2-C4-C5-O6 93°; C4-C5-C7-C8 8°; C7-C8-C9-F10 130°   0.039
3          C1-C2-C4-C5 83°; C2-C4-C5-O6 -98°; C4-C5-C7-C8 178°; C7-C8-C9-F10 1°   0.044
4          C1-C2-C4-C5 73°; C2-C4-C5-O6 -5°; C4-C5-C7-C8 -180°; C7-C8-C9-F10 0°   0.058
5          C1-C2-C4-C5 -76°; C2-C4-C5-O6 97°; C4-C5-C7-C8 7°; C7-C8-C9-F10 -128°  0.065